Bond lengths and angles, computed (gas phase, atoms numbered as in the SMILES, hydrogens last):

C(=C(/C1CCC1)C1CC1)/c1ccncc1:

bond,length (Å)
C1=C2,1.343
C2-C3,1.502
C3-C4,1.550
C4-C5,1.542
C5-C6,1.540
C2-C7,1.489
C7-C8,1.498
C8-C9,1.503
C1-C10,1.470
C10:C11,1.396
C11:C12,1.388
C12:N13,1.337
N13:C14,1.335
C14:C15,1.389
C6-C3,1.554
C9-C7,1.512
C15:C10,1.394

angle,value (degrees)
C2-C1-C10,127.3
C1-C2-C3,126.0
C1-C2-C7,120.8
C3-C2-C7,113.3
C2-C3-C4,122.8
C2-C3-C6,116.4
C4-C3-C6,87.5
C3-C4-C5,88.3
C4-C5-C6,88.3
C5-C6-C3,88.2
C2-C7-C8,122.6
C2-C7-C9,118.4
C8-C7-C9,59.9
C7-C8-C9,60.5

C(=C(\C1CCC1)C1CC1)/c1ccncc1:

bond,length (Å)
C1=C2,1.343
C2-C3,1.497
C3-C4,1.543
C4-C5,1.544
C5-C6,1.544
C2-C7,1.490
C7-C8,1.499
C8-C9,1.502
C1-C10,1.469
C10:C11,1.396
C11:C12,1.388
C12:N13,1.336
N13:C14,1.336
C14:C15,1.388
C6-C3,1.553
C9-C7,1.510
C15:C10,1.396

angle,value (degrees)
C2-C1-C10,128.1
C1-C2-C3,120.8
C1-C2-C7,125.2
C3-C2-C7,113.9
C2-C3-C4,121.9
C2-C3-C6,118.0
C4-C3-C6,88.0
C3-C4-C5,88.1
C4-C5-C6,88.3
C5-C6-C3,87.8
C2-C7-C8,122.1
C2-C7-C9,118.4
C8-C7-C9,59.9
C7-C8-C9,60.4